Bond strengths of C=CCCOC(C)=N (calculated, gas phase, 298.15 K, ±0.5 kcal/mol)

{"bond": "C-H", "radicals_formed": "[CH]=CCCOC(C)=N + [H]", "bond_dissociation_enthalpy_kcal_per_mol": 111.1}
{"bond": "C-H", "radicals_formed": "C=[C]CCOC(C)=N + [H]", "bond_dissociation_enthalpy_kcal_per_mol": 108.1}
{"bond": "C-C", "radicals_formed": "[CH]=C + [CH2]COC(C)=N", "bond_dissociation_enthalpy_kcal_per_mol": 100.9}
{"bond": "N-H", "radicals_formed": "C=CCCOC(C)=[N] + [H]", "bond_dissociation_enthalpy_kcal_per_mol": 98.1}
{"bond": "C-H", "radicals_formed": "C=CC[CH]OC(C)=N + [H]", "bond_dissociation_enthalpy_kcal_per_mol": 98.1}
{"bond": "C-O", "radicals_formed": "C=CCC[O] + C[C]=N", "bond_dissociation_enthalpy_kcal_per_mol": 98.0}
{"bond": "C-H", "radicals_formed": "[CH2]C(=N)OCCC=C + [H]", "bond_dissociation_enthalpy_kcal_per_mol": 96.2}
{"bond": "C-C", "radicals_formed": "C=CCCO[C]=N + [CH3]", "bond_dissociation_enthalpy_kcal_per_mol": 95.1}
{"bond": "C-H", "radicals_formed": "C=C[CH]COC(C)=N + [H]", "bond_dissociation_enthalpy_kcal_per_mol": 86.3}
{"bond": "C-O", "radicals_formed": "[CH2]CC=C + CC(=N)[O]", "bond_dissociation_enthalpy_kcal_per_mol": 80.4}
{"bond": "C-C", "radicals_formed": "[CH2]C=C + [CH2]OC(C)=N", "bond_dissociation_enthalpy_kcal_per_mol": 74.6}